Calculated conformers (gas phase, atoms numbered as in the SMILES, hydrogens last, machine-learned potential, ±0.1 kcal/mol)

CN/C(=C\CN)Oc1ccnc(NO)c1

| conformer | shape | relative energy (kcal/mol) |
| --- | --- | --- |
| 1 | C1-N2-C3-C4 139°; C3-C4-C5-N6 51°; C4-C5-N6-H23 60°; N2-C3-O7-C8 -65°; C3-O7-C8-C9 -16°; hydrogen bond N2-H···N6 2.16 Å | 0.00 |
| 2 | C1-N2-C3-C4 151°; C3-C4-C5-N6 -44°; C4-C5-N6-H23 179°; N2-C3-O7-C8 -73°; C3-O7-C8-C9 175°; hydrogen bond N2-H···N6 2.09 Å; hydrogen bond O14-H···N11 1.89 Å | 0.37 |
| 3 | C1-N2-C3-C4 140°; C3-C4-C5-N6 52°; C4-C5-N6-H23 178°; N2-C3-O7-C8 -65°; C3-O7-C8-C9 168°; hydrogen bond N2-H···N6 2.16 Å; hydrogen bond O14-H···N11 1.89 Å | 0.73 |
| 4 | C1-N2-C3-C4 -138°; C3-C4-C5-N6 121°; C4-C5-N6-H23 -51°; N2-C3-O7-C8 67°; C3-O7-C8-C9 -170° | 2.56 |
| 5 | C1-N2-C3-C4 -137°; C3-C4-C5-N6 132°; C4-C5-N6-H23 -180°; N2-C3-O7-C8 67°; C3-O7-C8-C9 -169° | 2.64 |

CN/C(=C/c1ccccc1)c1ccon1

| conformer | shape | relative energy (kcal/mol) |
| --- | --- | --- |
| 1 | C1-N2-C3-C4 -17°; C3-C4-C5-C6 134°; N2-C3-C11-C12 146° | 0.00 |
| 2 | C1-N2-C3-C4 6°; C3-C4-C5-C6 -45°; N2-C3-C11-C12 153° | 0.35 |

CN/C(=C\c1ccccc1)c1ccon1

| conformer | shape | relative energy (kcal/mol) |
| --- | --- | --- |
| 1 | C1-N2-C3-C4 41°; C3-C4-C5-C6 -150°; N2-C3-C11-C12 -169°; hydrogen bond N2-H···N15 2.16 Å | 0.00 |
| 2 | C1-N2-C3-C4 124°; C3-C4-C5-C6 -42°; N2-C3-C11-C12 -31° | 1.85 |
| 3 | C1-N2-C3-C4 42°; C3-C4-C5-C6 -150°; N2-C3-C11-C12 35° | 4.01 |

CN/C(=C/c1ccnnc1)[C@H]1[C@H](C[C@@H]2CCOC2)CC[C@H]1C

| conformer | shape | relative energy (kcal/mol) |
| --- | --- | --- |
| 1 | C1-N2-C3-C4 -6°; C3-C4-C5-C6 37°; N2-C3-C11-C12 -45°; C11-C12-C13-C14 -180°; C12-C13-C14-C15 -62° | 0.00 |
| 2 | C1-N2-C3-C4 -5°; C3-C4-C5-C6 -150°; N2-C3-C11-C12 -44°; C11-C12-C13-C14 135°; C12-C13-C14-C15 45°; hydrogen bond N2-H···O17 2.11 Å | 0.02 |
| 3 | C1-N2-C3-C4 16°; C3-C4-C5-C6 -144°; N2-C3-C11-C12 -43°; C11-C12-C13-C14 179°; C12-C13-C14-C15 -62° | 0.05 |
| 4 | C1-N2-C3-C4 14°; C3-C4-C5-C6 -146°; N2-C3-C11-C12 -41°; C11-C12-C13-C14 176°; C12-C13-C14-C15 -67° | 0.46 |
| 5 | C1-N2-C3-C4 11°; C3-C4-C5-C6 -46°; N2-C3-C11-C12 -45°; C11-C12-C13-C14 168°; C12-C13-C14-C15 67° | 1.84 |

CN/C(=C/c1ccnnc1)[C@H]1[C@@H](C[C@H]2CCOC2)CC[C@H]1C

| conformer | shape | relative energy (kcal/mol) |
| --- | --- | --- |
| 1 | C1-N2-C3-C4 -8°; C3-C4-C5-C6 -139°; N2-C3-C11-C12 -61°; C11-C12-C13-C14 -65°; C12-C13-C14-C15 170° | 0.00 |
| 2 | C1-N2-C3-C4 8°; C3-C4-C5-C6 140°; N2-C3-C11-C12 -57°; C11-C12-C13-C14 -177°; C12-C13-C14-C15 63° | 0.70 |
| 3 | C1-N2-C3-C4 12°; C3-C4-C5-C6 35°; N2-C3-C11-C12 -50°; C11-C12-C13-C14 -83°; C12-C13-C14-C15 -59° | 0.96 |
| 4 | C1-N2-C3-C4 -14°; C3-C4-C5-C6 -47°; N2-C3-C11-C12 -60°; C11-C12-C13-C14 -178°; C12-C13-C14-C15 69° | 1.72 |
| 5 | C1-N2-C3-C4 -9°; C3-C4-C5-C6 38°; N2-C3-C11-C12 -57°; C11-C12-C13-C14 -165°; C12-C13-C14-C15 168° | 1.78 |

CN/C(=C/c1ccnnc1)[C@H]1[C@@H](C[C@@H]2CCOC2)CC[C@H]1C

| conformer | shape | relative energy (kcal/mol) |
| --- | --- | --- |
| 1 | C1-N2-C3-C4 13°; C3-C4-C5-C6 -134°; N2-C3-C11-C12 -58°; C11-C12-C13-C14 -61°; C12-C13-C14-C15 -67° | 0.00 |
| 2 | C1-N2-C3-C4 8°; C3-C4-C5-C6 -39°; N2-C3-C11-C12 -60°; C11-C12-C13-C14 -177°; C12-C13-C14-C15 176° | 1.40 |
| 3 | C1-N2-C3-C4 8°; C3-C4-C5-C6 138°; N2-C3-C11-C12 -46°; C11-C12-C13-C14 -56°; C12-C13-C14-C15 -58° | 1.61 |
| 4 | C1-N2-C3-C4 14°; C3-C4-C5-C6 -136°; N2-C3-C11-C12 -59°; C11-C12-C13-C14 -170°; C12-C13-C14-C15 41° | 4.37 |
| 5 | C1-N2-C3-C4 11°; C3-C4-C5-C6 48°; N2-C3-C11-C12 -67°; C11-C12-C13-C14 84°; C12-C13-C14-C15 -160° | 4.82 |